Heats of reaction, computed (gas phase, 298.15 K, from a machine-learned potential, ±3 kJ/mol)

reaction: type; reaction enthalpy (kJ/mol); ΔG (kJ/mol)
CCC(=O)C(O)S + CO (methanol) = CCC(O)(OC)C(O)S: addition of methanol to the carbonyl group; -27.0; 29.1
CCC(=O)C(O)S + C (methane) = CC (ethane) + CC(=O)C(O)S: exchange of groups with methane; 12.2; 7.9
CCC(=O)C(O)S + O (water) = CCC(O)(O)C(O)S: hydration of the carbonyl group; -26.2; 25.4
CCC(=O)C(O)S + ClCl (chlorine) = CCC(=O)C(O)(S)Cl + Cl (hydrogen chloride): chlorination of a saturated carbon; -120.5; -116.7
CCC(=O)C(O)S + NO (hydroxylamine) = CCC(=NO)C(O)S + O (water): oxime formation; -35.4; -29.3
CCC(=O)C(O)S + C#N (hydrogen cyanide) = CCC(O)(C#N)C(O)S: addition of hydrogen cyanide to the carbonyl group; -46.7; 2.9
CCC(=O)C(O)S + ClCl (chlorine) = CC(Cl)C(=O)C(O)S + Cl (hydrogen chloride): chlorination of a saturated carbon; -114.8; -111.0
CCC(=O)C(O)S + C (methane) = CCC(C)=O (2-butanone) + OCS: exchange of groups with methane; 24.4; 12.4
CC(=COC(F)(F)F)Cc1ccccc1 + O (water) = CC(O)(COC(F)(F)F)Cc1ccccc1: addition of water to the C=C bond; -51.2; -0.2
CC(=COC(F)(F)F)Cc1ccccc1 + O (water) = CC(Cc1ccccc1)C(O)OC(F)(F)F: addition of water to the C=C bond; -64.0; -13.7
CC(=COC(F)(F)F)Cc1ccccc1 + Cl (hydrogen chloride) = CC(Cl)(COC(F)(F)F)Cc1ccccc1: addition of hydrogen chloride to the C=C bond; -66.6; -16.1
CC(=COC(F)(F)F)Cc1ccccc1 + ClCl (chlorine) = FC(F)(F)OC=C(CCl)Cc1ccccc1 + Cl (hydrogen chloride): chlorination of a saturated carbon; -115.5; -111.5
CC(=COC(F)(F)F)Cc1ccccc1 + O[N+](=O)[O-] (nitric acid) = CC(=COC(F)(F)F)Cc1ccccc1[N+](=O)[O-] + O (water): nitration of the aromatic ring with nitric acid; -117.4; -109.3
CC(=COC(F)(F)F)Cc1ccccc1 + Cl (hydrogen chloride) = CC(Cc1ccccc1)C(Cl)OC(F)(F)F: addition of hydrogen chloride to the C=C bond; -55.1; -5.9
CC(=COC(F)(F)F)Cc1ccccc1 + Br (hydrogen bromide) = CC(Br)(COC(F)(F)F)Cc1ccccc1: addition of hydrogen bromide to the C=C bond; -73.5; -22.7
CC(=COC(F)(F)F)Cc1ccccc1 + BrBr (bromine) = CC(Br)(Cc1ccccc1)C(Br)OC(F)(F)F: addition of bromine to the C=C bond; -105.6; -49.9